Conformers of CC(C)c1cccc2cc(C(C)(C)C)[nH]c12 (computed, gas phase, atoms numbered as in the SMILES, hydrogens last, ±0.4 kJ/mol):

conformer: shape | ΔE (kJ/mol)
1: C1-C2-C4-C5 -20°; C9-C10-C11-C12 120° | 0.0
2: C1-C2-C4-C5 116°; C9-C10-C11-C12 -120° | 1.7
3: C1-C2-C4-C5 62°; C9-C10-C11-C12 0° | 2.6